Isomers (computed, gas phase, 298.15 K, ±1.1 kJ/mol)

**C12H24N2O**

isomer                                    relative enthalpy (kJ/mol)
C=C[C@@H]1[C@@H](OCC)N(CN)[C@@]1(C)C(C)C  0.0
C=C[C@@H]1[C@H](OCC)N(CN)[C@@]1(C)C(C)C   7.8
C=C[C@@H]1[C@@H](OCC)N(CN)[C@]1(C)C(C)C   10.7
C=C[C@@H]1[C@H](OCC)N(CN)[C@]1(C)C(C)C    11.9

**C3HClN6O**

isomer                   relative enthalpy (kJ/mol)
N#C/C(=N\O)n1nnc(Cl)n1   0.0
N#CO/N=C(\Cl)c1nnn[nH]1  28.6

**C12H13NO4**

isomer                            relative enthalpy (kJ/mol)
COC(=O)CC(=O)/C=C(\O)c1ccc(N)cc1  0.0
COC(=O)CC(=O)/C=C(/O)c1ccc(N)cc1  57.0